## Reaction enthalpies from bond strengths (computed, gas phase, 298.15 K, bond dissociation enthalpies in kcal/mol, machine-learned potential, ±0.6 kcal/mol)

CCc1ncccc1[N+](=O)[O-] + bromine, BrBr -> hydrogen bromide, Br + O=[N+]([O-])c1cccnc1CCBr: ΔH -10.3 kcal/mol
  broken: H-C in CCc1ncccc1[N+](=O)[O-] 102.2, Br-Br in bromine, BrBr 46.0
  formed: H-Br in hydrogen bromide, Br 87.2, C-Br in O=[N+]([O-])c1cccnc1CCBr 71.3